Dissociation curves, computed (gas phase, molecules kept rigid in the shapes that they have in contact, zero with the same shapes far apart, ±0.4 kJ/mol)

C=C/C=N/C=C and N-methylacetamide (CNC(C)=O), N···H

| distance (Å) | interaction energy (kJ/mol) |
| --- | --- |
| 1.65 | -16.3 |
| 1.85 | -30.2 |
| 2.05 | -33.3 |
| 2.25 | -31.6 |
| 2.45 | -27.9 |
| 2.75 | -21.9 |
| 3.05 | -16.6 |
| 3.55 | -10.3 |
| 4.05 | -6.6 |
| 5.05 | -3.1 |
| 6.05 | -1.6 |
| 8.05 | -0.6 |

C[P@@H]C1CCC1 and formaldehyde (C=O), P···C

| distance (Å) | interaction energy (kJ/mol) |
| --- | --- |
| 2.91 | -10.0 |
| 3.11 | -15.2 |
| 3.31 | -16.4 |
| 3.51 | -15.6 |
| 3.71 | -13.9 |
| 4.01 | -11.1 |
| 4.31 | -8.6 |
| 4.81 | -5.6 |
| 5.31 | -3.7 |
| 6.31 | -1.7 |
| 7.31 | -0.9 |
| 9.31 | -0.4 |

C=NCC#N and 2-pyridone (O=c1cccc[nH]1), N···H

| distance (Å) | interaction energy (kJ/mol) |
| --- | --- |
| 1.67 | -27.4 |
| 1.87 | -46.9 |
| 2.07 | -51.2 |
| 2.27 | -48.8 |
| 2.47 | -43.7 |
| 2.77 | -35.4 |
| 3.07 | -28.2 |
| 3.57 | -19.3 |
| 4.07 | -13.7 |
| 5.07 | -7.4 |
| 6.07 | -4.5 |
| 8.07 | -2.0 |

CC(C)(C)CBr and dimethylamine (CNC), Br···C

| distance (Å) | interaction energy (kJ/mol) |
| --- | --- |
| 3.66 | -12.1 |
| 3.86 | -18.9 |
| 4.06 | -20.5 |
| 4.26 | -19.5 |
| 4.46 | -17.5 |
| 4.76 | -14.0 |
| 5.06 | -10.8 |
| 5.56 | -6.9 |
| 6.06 | -4.4 |
| 7.06 | -1.9 |
| 8.06 | -1.0 |
| 10.06 | -0.3 |

CCCC(O)O and benzene (c1ccccc1), H···C

| distance (Å) | interaction energy (kJ/mol) |
| --- | --- |
| 2.05 | -9.0 |
| 2.25 | -18.0 |
| 2.45 | -20.1 |
| 2.65 | -19.1 |
| 2.85 | -16.8 |
| 3.15 | -13.0 |
| 3.45 | -9.8 |
| 3.95 | -6.0 |
| 4.45 | -3.8 |
| 5.45 | -1.6 |
| 6.45 | -0.8 |
| 8.45 | -0.2 |

thiophene (c1ccsc1) and benzonitrile (N#Cc1ccccc1), S···C

| distance (Å) | interaction energy (kJ/mol) |
| --- | --- |
| 3.30 | -11.9 |
| 3.50 | -18.5 |
| 3.70 | -20.0 |
| 3.90 | -19.1 |
| 4.10 | -17.1 |
| 4.40 | -13.6 |
| 4.70 | -10.3 |
| 5.20 | -6.3 |
| 5.70 | -3.8 |
| 6.70 | -1.4 |
| 7.70 | -0.6 |
| 9.70 | -0.1 |